Conformers, calculated (isolated molecules, atoms numbered as in the SMILES, hydrogens last, ±0.1 kcal/mol)

**CCc1nscc1[C@@H](C)[C@]1(C(C)(C)CCl)CCC[C@H](C(C)=O)C1**

conformer: shape, energy above the lowest (kcal/mol)
1: C1-C2-C3-N4 100°; C6-C7-C8-C9 -48°; C7-C8-C10-C11 157°; C8-C10-C11-C12 33°; C10-C11-C14-Cl15 70°; C8 on C10 equatorial; C11 on C10 axial; C20 on C19 equatorial, 0.00
2: C1-C2-C3-N4 -55°; C6-C7-C8-C9 -45°; C7-C8-C10-C11 170°; C8-C10-C11-C12 86°; C10-C11-C14-Cl15 -62°, 1.17
3: C1-C2-C3-N4 97°; C6-C7-C8-C9 -56°; C7-C8-C10-C11 171°; C8-C10-C11-C12 -42°; C10-C11-C14-Cl15 -72°, 1.32
4: C1-C2-C3-N4 1°; C6-C7-C8-C9 -41°; C7-C8-C10-C11 143°; C8-C10-C11-C12 51°; C10-C11-C14-Cl15 -78°, 1.54
5: C1-C2-C3-N4 50°; C6-C7-C8-C9 129°; C7-C8-C10-C11 171°; C8-C10-C11-C12 -38°; C10-C11-C14-Cl15 -176°; C8 on C10 equatorial; C11 on C10 axial; C20 on C19 equatorial, 2.00

**CCc1nsnc1/C=N/c1cn[nH]n1**

1: C1-C2-C3-N4 98°; N6-C7-C8-N9 -178°; C8-N9-C10-C11 -175°, 0.00
2: C1-C2-C3-N4 -3°; N6-C7-C8-N9 -177°; C8-N9-C10-C11 -167°, 0.22
3: C1-C2-C3-N4 -98°; N6-C7-C8-N9 179°; C8-N9-C10-C11 22°, 1.36
4: C1-C2-C3-N4 -97°; N6-C7-C8-N9 -1°; C8-N9-C10-C11 179°, 3.85
5: C1-C2-C3-N4 -1°; N6-C7-C8-N9 0°; C8-N9-C10-C11 -180°, 4.01

**CCc1oc(/C=C/SC)nc1N(N)C#N**

1: C1-C2-C3-O4 72°; O4-C5-C6-C7 0°; C6-C7-S8-C9 -174°; N10-C11-N12-N13 44°; C11-N12-N13-H26 -64°, 0.00
2: C1-C2-C3-O4 74°; O4-C5-C6-C7 178°; C6-C7-S8-C9 175°; N10-C11-N12-N13 20°; C11-N12-N13-H26 -40°, 0.20
3: C1-C2-C3-O4 76°; O4-C5-C6-C7 -179°; C6-C7-S8-C9 -176°; N10-C11-N12-N13 45°; C11-N12-N13-H26 -65°, 0.26
4: C1-C2-C3-O4 66°; O4-C5-C6-C7 0°; C6-C7-S8-C9 177°; N10-C11-N12-N13 -40°; C11-N12-N13-H26 64°, 0.31
5: C1-C2-C3-O4 61°; O4-C5-C6-C7 -1°; C6-C7-S8-C9 176°; N10-C11-N12-N13 -21°; C11-N12-N13-H26 42°, 0.42

**CCc1oc(/C=C\SC)nc1N(N)C#N**

1: C1-C2-C3-O4 74°; O4-C5-C6-C7 179°; C6-C7-S8-C9 -179°; N10-C11-N12-N13 18°; C11-N12-N13-H26 -40°, 0.00
2: C1-C2-C3-O4 70°; O4-C5-C6-C7 -179°; C6-C7-S8-C9 179°; N10-C11-N12-N13 -9°; C11-N12-N13-H26 -72°, 0.55
3: C1-C2-C3-O4 70°; O4-C5-C6-C7 -180°; C6-C7-S8-C9 180°; N10-C11-N12-N13 9°; C11-N12-N13-H26 -67°, 0.61
4: C1-C2-C3-O4 72°; O4-C5-C6-C7 -1°; C6-C7-S8-C9 -180°; N10-C11-N12-N13 20°; C11-N12-N13-H26 75°, 0.69
5: C1-C2-C3-O4 60°; O4-C5-C6-C7 2°; C6-C7-S8-C9 178°; N10-C11-N12-N13 -16°; C11-N12-N13-H26 -74°, 1.13